Computed vibrations (gas phase, harmonic)

C=CCNS(=O)(=O)c1cccc(C2CC2)c1, C12H15NO2S

Vibrational wavenumbers, cm⁻¹: 16, 29, 52, 56, 93, 126, 140, 156, 166, 220, 264, 299, 315, 342, 349, 380, 434, 450, 485, 514, 551, 564, 597, 629, 663, 702, 704, 785, 807, 819, 832, 886, 902, 934, 938, 947, 949, 953, 999, 1006, 1014, 1026, 1053, 1065, 1077, 1100, 1112, 1130, 1134, 1167, 1188, 1190, 1207, 1213, 1249, 1262, 1316, 1323, 1341, 1354, 1387, 1396, 1433, 1465, 1471, 1477, 1509, 1516, 1522, 1626, 1649, 1698, 3038, 3084, 3146, 3148, 3149, 3169, 3175, 3176, 3197, 3198, 3214, 3233, 3243, 3246, 3553
Zero-point energy: 662.1 kJ/mol
Entropy at 298.15 K (vibrations below 60 cm^-1 counted as 60): 529.0 J/(mol K)
Rotational constants (GHz): 0.737, 0.266, 0.237

C=CCNS(=O)(=O)c1cccc(CC)c1, C11H15NO2S

Vibrational wavenumbers, cm⁻¹: 20, 25, 34, 72, 83, 124, 143, 164, 180, 230, 261, 285, 322, 331, 353, 378, 428, 448, 485, 513, 545, 582, 615, 636, 669, 708, 712, 792, 812, 849, 884, 925, 940, 941, 952, 993, 1002, 1006, 1016, 1025, 1071, 1093, 1103, 1112, 1127, 1169, 1185, 1200, 1246, 1265, 1273, 1315, 1327, 1340, 1356, 1363, 1397, 1413, 1449, 1463, 1465, 1496, 1504, 1512, 1513, 1518, 1627, 1647, 1697, 3012, 3037, 3048, 3089, 3099, 3117, 3120, 3145, 3172, 3175, 3189, 3197, 3212, 3241, 3559
Zero-point energy: 646.8 kJ/mol
Entropy at 298.15 K (vibrations below 60 cm^-1 counted as 60): 522.3 J/(mol K)
Rotational constants (GHz): 0.642, 0.391, 0.304

C=CCNS(=O)(=O)c1cccc(CN)c1, C10H14N2O2S

Vibrational wavenumbers, cm⁻¹: 23, 28, 40, 73, 82, 132, 150, 171, 179, 254, 266, 275, 293, 335, 361, 394, 438, 455, 483, 506, 563, 584, 615, 636, 673, 707, 715, 810, 844, 858, 885, 926, 940, 952, 953, 998, 1006, 1011, 1015, 1024, 1080, 1102, 1105, 1124, 1168, 1179, 1184, 1200, 1245, 1266, 1290, 1315, 1336, 1342, 1357, 1396, 1418, 1450, 1465, 1467, 1510, 1513, 1518, 1627, 1646, 1662, 1697, 3000, 3012, 3062, 3099, 3144, 3174, 3190, 3191, 3206, 3212, 3240, 3506, 3555, 3595
Zero-point energy: 619.1 kJ/mol
Entropy at 298.15 K (vibrations below 60 cm^-1 counted as 60): 520.2 J/(mol K)
Rotational constants (GHz): 0.683, 0.356, 0.288

C=CCNS(=O)(=O)c1cccc(Cl)c1, C9H10ClNO2S

Vibrational wavenumbers, cm⁻¹: 19, 36, 73, 81, 129, 144, 180, 195, 260, 276, 317, 341, 370, 405, 441, 446, 487, 506, 576, 592, 625, 664, 682, 697, 805, 810, 882, 915, 937, 941, 954, 1002, 1006, 1014, 1024, 1101, 1102, 1107, 1148, 1169, 1183, 1208, 1267, 1292, 1316, 1330, 1358, 1400, 1443, 1454, 1466, 1500, 1513, 1622, 1628, 1697, 3015, 3101, 3146, 3173, 3198, 3214, 3215, 3220, 3242, 3561
Zero-point energy: 473.9 kJ/mol
Entropy at 298.15 K (vibrations below 60 cm^-1 counted as 60): 490.5 J/(mol K)
Rotational constants (GHz): 0.772, 0.317, 0.289

C=CCNS(=O)(=O)c1cccc(NC(C)=O)c1, C11H14N2O3S

Vibrational wavenumbers, cm⁻¹: 17, 18, 35, 41, 74, 80, 86, 112, 140, 180, 201, 252, 255, 277, 328, 346, 351, 383, 435, 450, 489, 521, 530, 542, 581, 603, 616, 633, 665, 670, 702, 750, 814, 869, 888, 895, 941, 942, 953, 986, 1005, 1010, 1011, 1024, 1025, 1059, 1101, 1105, 1128, 1169, 1188, 1202, 1260, 1264, 1268, 1316, 1332, 1345, 1358, 1397, 1403, 1435, 1452, 1465, 1480, 1496, 1514, 1519, 1568, 1635, 1648, 1697, 1769, 3016, 3053, 3100, 3126, 3146, 3172, 3174, 3181, 3196, 3216, 3241, 3257, 3560, 3632
Zero-point energy: 642.2 kJ/mol
Entropy at 298.15 K (vibrations below 60 cm^-1 counted as 60): 565.7 J/(mol K)
Rotational constants (GHz): 0.705, 0.205, 0.193

C=CCNS(=O)(=O)c1cccc(OC)c1, C10H13NO3S

Vibrational wavenumbers, cm⁻¹: 21, 33, 71, 82, 98, 134, 144, 177, 213, 250, 266, 286, 316, 339, 370, 418, 452, 456, 486, 522, 569, 580, 611, 635, 668, 700, 707, 807, 866, 888, 902, 919, 940, 952, 997, 1006, 1010, 1025, 1078, 1096, 1103, 1126, 1168, 1178, 1182, 1202, 1216, 1265, 1292, 1309, 1315, 1355, 1359, 1396, 1450, 1458, 1465, 1484, 1508, 1513, 1516, 1523, 1629, 1646, 1697, 3014, 3028, 3097, 3099, 3146, 3164, 3173, 3193, 3209, 3216, 3230, 3242, 3558
Zero-point energy: 585.1 kJ/mol
Entropy at 298.15 K (vibrations below 60 cm^-1 counted as 60): 512.2 J/(mol K)
Rotational constants (GHz): 0.672, 0.367, 0.317